Molecules relaxed and distorted: calculated positions (Å); atoms in the order of the SMILES, hydrogens last

# CSCC(=O)NCc1ccc(C(F)(F)F)cc1

Relaxed:
{"atoms": ["C", "S", "C", "C", "O", "N", "C", "C", "C", "C", "C", "C", "F", "F", "F", "C", "C", "H", "H", "H", "H", "H", "H", "H", "H", "H", "H", "H", "H"],
 "positions": [[1.408, -2.24, -1.223], [0.598, -3.659, -0.463], [-1.072, -3.369, -1.073], [-1.731, -2.087, -0.586], [-2.485, -1.459, -1.311], [-1.449, -1.732, 0.69], [-1.878, -0.451, 1.222], [-0.884, 0.64, 0.916], [0.037, 1.052, 1.876], [0.992, 2.016, 1.577], [1.026, 2.573, 0.306], [2.085, 3.576, -0.044], [2.501, 4.261, 1.026], [3.169, 2.983, -0.57], [1.655, 4.464, -0.945], [0.109, 2.175, -0.663], [-0.843, 1.213, -0.358], [0.993, -1.304, -0.851], [1.31, -2.285, -2.305], [2.46, -2.293, -0.957], [-1.085, -3.345, -2.161], [-1.672, -4.219, -0.744], [-0.675, -2.211, 1.124], [-2.842, -0.226, 0.771], [-2.012, -0.552, 2.298], [0.005, 0.622, 2.869], [1.7, 2.337, 2.328], [0.135, 2.624, -1.645], [-1.558, 0.894, -1.103]]}

1.488 eV higher:
{"atoms": ["C", "S", "C", "C", "O", "N", "C", "C", "C", "C", "C", "C", "F", "F", "F", "C", "C", "H", "H", "H", "H", "H", "H", "H", "H", "H", "H", "H", "H"],
 "positions": [[1.413, -2.243, -1.228], [0.622, -3.705, -0.428], [-1.016, -3.324, -0.982], [-1.689, -2.104, -0.637], [-2.51, -1.507, -1.27], [-1.467, -1.752, 0.689], [-1.874, -0.426, 1.264], [-0.905, 0.608, 0.975], [0.0, 1.088, 1.855], [1.005, 2.09, 1.613], [1.088, 2.551, 0.29], [2.097, 3.615, -0.016], [2.466, 4.251, 1.015], [3.215, 2.985, -0.545], [1.663, 4.473, -0.913], [0.091, 2.159, -0.751], [-0.857, 1.224, -0.331], [0.954, -1.312, -0.843], [1.347, -2.268, -2.305], [2.463, -2.37, -0.892], [-1.113, -3.383, -2.163], [-1.638, -4.179, -0.737], [-0.69, -2.206, 1.153], [-2.882, -0.235, 0.812], [-1.991, -0.508, 2.386], [-0.041, 0.639, 2.86], [1.735, 2.319, 2.369], [0.141, 2.605, -1.646], [-1.538, 0.9, -1.072]]}

# O=C1C[C@@H](c2ccc(F)cc2)C(=O)N1

10.963 eV higher:
{"atoms": ["O", "C", "C", "C", "C", "C", "C", "C", "F", "C", "C", "C", "O", "N", "H", "H", "H", "H", "H", "H", "H", "H"],
 "positions": [[-2.751, 3.143, -0.213], [-2.061, 1.971, -0.395], [-0.937, 1.556, -0.993], [-0.778, 0.122, -0.908], [0.428, -0.096, -0.292], [0.815, -0.004, 1.19], [1.86, -0.571, 1.858], [2.623, -1.353, 1.242], [3.538, -1.992, 1.675], [2.524, -1.606, -0.225], [1.343, -1.273, -0.678], [-2.078, -0.225, -0.242], [-2.157, -1.423, -0.154], [-2.933, 0.764, -0.096], [-0.109, 2.103, -0.37], [-0.653, 2.161, -1.857], [-0.677, -0.083, -2.032], [-0.045, 0.814, 1.687], [1.952, -0.338, 2.859], [3.078, -2.616, -0.506], [0.909, -1.588, -1.967], [-3.585, 0.93, 0.295]]}

Relaxed:
{"atoms": ["O", "C", "C", "C", "C", "C", "C", "C", "F", "C", "C", "C", "O", "N", "H", "H", "H", "H", "H", "H", "H", "H"],
 "positions": [[-2.686, 3.129, -0.148], [-2.192, 2.049, -0.343], [-0.827, 1.745, -0.93], [-0.714, 0.213, -0.965], [0.454, -0.369, -0.212], [0.686, -0.016, 1.119], [1.745, -0.561, 1.829], [2.571, -1.469, 1.188], [3.598, -2.0, 1.868], [2.371, -1.845, -0.126], [1.303, -1.288, -0.82], [-2.039, -0.279, -0.376], [-2.383, -1.42, -0.215], [-2.792, 0.836, -0.053], [-0.068, 2.207, -0.301], [-0.76, 2.202, -1.915], [-0.684, -0.153, -1.991], [0.03, 0.689, 1.617], [1.934, -0.299, 2.859], [3.037, -2.559, -0.587], [1.128, -1.577, -1.847], [-3.714, 0.769, 0.348]]}

# O=CC[C@@H](C[C@H]1CO1)Oc1ccccc1

Relaxed:
{"atoms": ["O", "C", "C", "C", "C", "C", "C", "O", "O", "C", "C", "C", "C", "C", "C", "H", "H", "H", "H", "H", "H", "H", "H", "H", "H", "H", "H", "H", "H"],
 "positions": [[-1.632, -2.053, -2.294], [-2.164, -1.326, -1.488], [-1.423, -0.443, -0.528], [0.065, -0.324, -0.826], [0.359, 0.407, -2.127], [-0.243, 1.779, -2.19], [-0.683, 2.349, -3.461], [-1.639, 1.835, -2.53], [0.701, 0.435, 0.203], [0.881, -0.139, 1.427], [0.705, -1.492, 1.706], [0.946, -1.961, 2.997], [1.353, -1.102, 4.005], [1.526, 0.251, 3.716], [1.291, 0.732, 2.439], [-3.264, -1.294, -1.408], [-1.895, 0.54, -0.525], [-1.577, -0.861, 0.472], [0.514, -1.316, -0.892], [1.442, 0.488, -2.23], [-0.017, -0.192, -2.955], [0.033, 2.462, -1.395], [-0.706, 3.424, -3.587], [-0.571, 1.763, -4.364], [0.392, -2.185, 0.941], [0.81, -3.014, 3.203], [1.536, -1.476, 5.002], [1.843, 0.934, 4.49], [1.42, 1.777, 2.198]]}

1.918 eV higher:
{"atoms": ["O", "C", "C", "C", "C", "C", "C", "O", "O", "C", "C", "C", "C", "C", "C", "H", "H", "H", "H", "H", "H", "H", "H", "H", "H", "H", "H", "H", "H"],
 "positions": [[-1.637, -2.045, -2.252], [-2.226, -1.31, -1.502], [-1.396, -0.46, -0.479], [0.103, -0.274, -0.795], [0.383, 0.4, -2.148], [-0.278, 1.801, -2.148], [-0.626, 2.345, -3.448], [-1.652, 1.801, -2.54], [0.714, 0.41, 0.261], [0.886, -0.106, 1.37], [0.707, -1.447, 1.66], [0.896, -1.916, 2.906], [1.289, -1.102, 4.013], [1.524, 0.27, 3.713], [1.413, 0.722, 2.358], [-3.316, -1.24, -1.447], [-1.851, 0.563, -0.578], [-1.56, -0.872, 0.507], [0.51, -1.334, -0.893], [1.373, 0.41, -2.194], [-0.048, -0.191, -2.975], [0.039, 2.472, -1.376], [-0.753, 3.438, -3.568], [-0.625, 1.765, -4.389], [0.434, -2.176, 0.925], [0.827, -3.088, 3.181], [1.641, -1.485, 5.057], [1.838, 0.923, 4.486], [1.406, 1.727, 2.154]]}

# C=C[C@@H](N)N/C=C/COC

0.430 eV higher:
{"atoms": ["C", "C", "C", "N", "N", "C", "C", "C", "O", "C", "H", "H", "H", "H", "H", "H", "H", "H", "H", "H", "H", "H", "H", "H"],
 "positions": [[-0.7, 3.008, -2.127], [0.526, 2.581, -1.763], [0.76, 1.442, -0.762], [1.961, 1.837, 0.036], [-0.394, 1.134, 0.0], [-0.446, -0.004, 0.784], [0.462, -0.983, 0.787], [0.184, -2.18, 1.644], [-0.035, -3.406, 0.923], [-1.28, -3.396, 0.314], [-1.589, 2.602, -1.684], [-0.773, 3.838, -2.809], [1.405, 3.026, -2.156], [1.07, 0.532, -1.349], [1.81, 2.662, 0.511], [2.141, 1.051, 0.706], [-0.888, 1.926, 0.392], [-1.265, -0.048, 1.461], [1.262, -1.014, 0.114], [-0.597, -2.013, 2.351], [1.131, -2.428, 2.236], [-1.403, -4.354, -0.184], [-2.05, -3.269, 1.013], [-1.321, -2.608, -0.464]]}

Relaxed:
{"atoms": ["C", "C", "C", "N", "N", "C", "C", "C", "O", "C", "H", "H", "H", "H", "H", "H", "H", "H", "H", "H", "H", "H", "H", "H"],
 "positions": [[-0.694, 3.028, -2.083], [0.511, 2.584, -1.731], [0.785, 1.461, -0.771], [1.965, 1.808, 0.011], [-0.408, 1.129, -0.019], [-0.426, 0.006, 0.788], [0.444, -1.015, 0.792], [0.239, -2.217, 1.656], [-0.018, -3.407, 0.924], [-1.275, -3.385, 0.287], [-1.599, 2.579, -1.699], [-0.797, 3.843, -2.785], [1.403, 3.035, -2.148], [1.044, 0.57, -1.348], [1.801, 2.671, 0.515], [2.144, 1.089, 0.701], [-0.88, 1.93, 0.371], [-1.277, -0.03, 1.458], [1.304, -1.029, 0.134], [-0.584, -2.03, 2.358], [1.135, -2.438, 2.234], [-1.396, -4.345, -0.207], [-2.081, -3.252, 1.017], [-1.341, -2.585, -0.454]]}

# CC(=O)NC(=O)CC(=O)[S@@](C)=O

4.457 eV higher:
{"atoms": ["C", "C", "O", "N", "C", "O", "C", "C", "O", "S", "C", "O", "H", "H", "H", "H", "H", "H", "H", "H", "H"],
 "positions": [[-2.846, 0.73, 0.862], [-1.598, 1.259, 0.262], [-1.517, 2.148, -0.697], [-0.442, 0.692, 0.483], [-0.046, -0.302, 1.19], [-1.063, -0.922, 2.042], [1.331, -0.762, 1.377], [1.699, -1.323, 0.092], [1.521, -2.511, -0.388], [2.43, -0.058, -1.318], [1.189, -0.457, -2.429], [2.089, 1.214, -0.692], [-2.759, 0.81, 1.955], [-3.709, 1.269, 0.449], [-3.102, -0.421, 0.778], [0.443, 1.162, 0.027], [1.961, 0.203, 1.589], [1.464, -1.404, 2.041], [1.452, 0.158, -3.451], [1.078, -1.52, -2.693], [0.171, -0.106, -2.15]]}

Relaxed:
{"atoms": ["C", "C", "O", "N", "C", "O", "C", "C", "O", "S", "C", "O", "H", "H", "H", "H", "H", "H", "H", "H", "H"],
 "positions": [[-2.873, 0.735, 0.92], [-1.656, 1.288, 0.246], [-1.689, 2.189, -0.56], [-0.403, 0.732, 0.553], [-0.122, -0.337, 1.371], [-0.926, -0.946, 2.036], [1.355, -0.74, 1.348], [1.713, -1.315, -0.001], [1.63, -2.464, -0.327], [2.402, -0.081, -1.215], [1.186, -0.436, -2.492], [2.117, 1.277, -0.667], [-2.786, 0.832, 2.0], [-3.731, 1.284, 0.55], [-2.975, -0.328, 0.714], [0.387, 1.185, 0.087], [1.977, 0.132, 1.548], [1.494, -1.512, 2.098], [1.484, 0.125, -3.372], [1.212, -1.506, -2.688], [0.205, -0.113, -2.148]]}

# CO[C@@](O)(C[SiH3])[S@@](C)=O

2.551 eV higher:
{"atoms": ["C", "O", "C", "O", "C", "Si", "S", "C", "O", "H", "H", "H", "H", "H", "H", "H", "H", "H", "H", "H", "H"],
 "positions": [[-1.564, 1.147, -0.877], [-0.494, 0.844, 0.019], [0.25, -0.295, -0.277], [0.457, -0.488, -1.628], [1.558, -0.198, 0.469], [2.632, 1.255, -0.065], [-0.376, -1.82, 0.574], [-1.64, -1.237, 1.557], [-1.547, -2.138, -0.951], [-1.177, 1.408, -1.859], [-2.071, 2.004, -0.445], [-2.258, 0.313, -0.973], [-0.293, -1.022, -1.954], [2.116, -1.124, 0.326], [1.353, -0.095, 1.538], [2.96, 1.165, -1.498], [1.968, 2.54, 0.216], [3.881, 1.182, 0.72], [-2.292, -0.453, 1.185], [-2.218, -2.068, 1.955], [-0.972, -0.845, 2.323]]}

Relaxed:
{"atoms": ["C", "O", "C", "O", "C", "Si", "S", "C", "O", "H", "H", "H", "H", "H", "H", "H", "H", "H", "H", "H", "H"],
 "positions": [[-1.564, 1.147, -0.877], [-0.494, 0.844, 0.019], [0.25, -0.295, -0.277], [0.457, -0.488, -1.628], [1.558, -0.198, 0.469], [2.632, 1.255, -0.065], [-0.645, -1.893, 0.222], [-1.64, -1.237, 1.557], [-1.547, -2.138, -0.951], [-1.177, 1.408, -1.859], [-2.071, 2.004, -0.445], [-2.258, 0.313, -0.973], [-0.293, -1.022, -1.954], [2.116, -1.124, 0.326], [1.353, -0.095, 1.538], [2.96, 1.165, -1.498], [1.968, 2.54, 0.216], [3.881, 1.182, 0.72], [-2.292, -0.453, 1.185], [-2.218, -2.068, 1.955], [-0.972, -0.845, 2.323]]}

# O=[N+]([O-])/C=C\C(O)O

0.300 eV higher:
{"atoms": ["O", "N", "O", "C", "C", "C", "O", "O", "H", "H", "H", "H", "H"],
 "positions": [[1.354, -2.711, -0.975], [0.669, -1.724, -0.759], [-0.099, -1.218, -1.574], [0.831, -1.188, 0.617], [0.338, 0.076, 0.871], [-0.368, 1.065, -0.021], [-0.334, 2.273, 0.67], [-1.716, 0.716, -0.223], [1.309, -1.791, 1.24], [0.487, 0.408, 1.891], [0.141, 1.144, -0.984], [-0.856, 2.903, 0.167], [-1.713, -0.006, -0.862]]}

Relaxed:
{"atoms": ["O", "N", "O", "C", "C", "C", "O", "O", "H", "H", "H", "H", "H"],
 "positions": [[1.354, -2.711, -0.975], [0.669, -1.724, -0.759], [-0.099, -1.218, -1.574], [0.79, -1.136, 0.563], [0.338, 0.076, 0.871], [-0.368, 1.065, -0.021], [-0.334, 2.273, 0.67], [-1.716, 0.716, -0.223], [1.309, -1.791, 1.24], [0.487, 0.408, 1.891], [0.141, 1.144, -0.984], [-0.856, 2.903, 0.167], [-1.713, -0.006, -0.862]]}